**Bonds broken and formed (computed, isolated molecules, 298.15 K, bond dissociation enthalpies in kJ/mol, ±2 kJ/mol)**

C#Cc1cc[nH]c1 + OO (hydrogen peroxide) -> Oc1cc[nH]c1 + C#CO (hydroxyacetylene): ΔH -156 kJ/mol
  broken: C-C in C#Cc1cc[nH]c1 616, O-O in OO (hydrogen peroxide) 210
  formed: C-O in Oc1cc[nH]c1 470, C-O in C#CO (hydroxyacetylene) 512